**Computed enthalpies of homolysis (isolated molecules, 298.15 K, ±2 kJ/mol)**

**CSC1CC(=O)N(SC)C1**

| bond | radicals formed | enthalpy of homolysis (kJ/mol) |
| --- | --- | --- |
| C-H | [CH2]SN1CC(SC)CC1=O + [H] (hydrogen atom) | 402.1 |
| C-H | [CH2]SC1CC(=O)N(SC)C1 + [H] (hydrogen atom) | 393.4 |
| C-H | CSC1[CH]C(=O)N(SC)C1 + [H] (hydrogen atom) | 392.6 |
| C-H | CSC1[CH]N(SC)C(=O)C1 + [H] (hydrogen atom) | 386.0 |
| C-H | CS[C]1CC(=O)N(SC)C1 + [H] (hydrogen atom) | 384.0 |
| C-S | [CH3] (methyl radical) + CSN1CC([S])CC1=O | 311.6 |
| N-S | CSC1C[N]C(=O)C1 + C[S] | 300.9 |
| C-S | C[S] + CSN1C[CH]CC1=O | 296.5 |
| C-S | CSC1CC(=O)N([S])C1 + [CH3] (methyl radical) | 270.3 |

**CSC1CC(=O)N([N+](=O)[O-])C1**

| bond | radicals formed | enthalpy of homolysis (kJ/mol) |
| --- | --- | --- |
| C-H | [CH2]SC1CC(=O)N([N+](=O)[O-])C1 + [H] (hydrogen atom) | 395.0 |
| C-H | CSC1[CH]N([N+](=O)[O-])C(=O)C1 + [H] (hydrogen atom) | 393.8 |
| C-H | CSC1[CH]C(=O)N([N+](=O)[O-])C1 + [H] (hydrogen atom) | 391.5 |
| C-H | CS[C]1CC(=O)N([N+](=O)[O-])C1 + [H] (hydrogen atom) | 384.9 |
| C-S | [CH3] (methyl radical) + O=C1CC([S])CN1[N+](=O)[O-] | 314.3 |
| C-S | C[S] + O=C1C[CH]CN1[N+](=O)[O-] | 296.3 |
| N-N | CSC1C[N]C(=O)C1 + O=[N+][O-] | 190.7 |

**CSC1CNC(=O)C1**

| bond | radicals formed | enthalpy of homolysis (kJ/mol) |
| --- | --- | --- |
| N-H | CSC1C[N]C(=O)C1 + [H] (hydrogen atom) | 449.5 |
| C-H | CSC1[CH]C(=O)NC1 + [H] (hydrogen atom) | 395.2 |
| C-H | [CH2]SC1CNC(=O)C1 + [H] (hydrogen atom) | 392.8 |
| C-H | CS[C]1CNC(=O)C1 + [H] (hydrogen atom) | 383.6 |
| C-H | CSC1[CH]NC(=O)C1 + [H] (hydrogen atom) | 381.6 |
| C-S | [CH3] (methyl radical) + O=C1CC([S])CN1 | 310.8 |
| C-S | C[S] + O=C1C[CH]CN1 | 294.5 |